## Vibrations, computed (isolated molecules, harmonic)

### CN(Cc1ccc(C#N)cc1)C(=O)CCO, C12H14N2O2

Frequencies (harmonic, cm-1): 17, 30, 37, 58, 87, 94, 129, 132, 184, 221, 229, 277, 292, 308, 407, 418, 429, 432, 484, 538, 548, 568, 577, 597, 637, 657, 704, 757, 772, 830, 859, 869, 905, 939, 967, 980, 1003, 1019, 1042, 1074, 1108, 1126, 1137, 1152, 1199, 1206, 1218, 1232, 1236, 1261, 1304, 1323, 1344, 1375, 1389, 1403, 1438, 1444, 1455, 1460, 1477, 1490, 1504, 1510, 1541, 1547, 1614, 1661, 1692, 2281, 3031, 3032, 3038, 3058, 3088, 3097, 3107, 3134, 3175, 3179, 3190, 3210, 3210, 3777
Zero-point energy: 643 kJ/mol
Entropy at 298.15 K (vibrations below 60 cm^-1 counted as 60): 531.1 J/(mol K)
Rotational constants (GHz): 1.255, 0.224, 0.208

### Nc1ccc(CC(=O)/N=C/B(O)O)cc1, C9H11BN2O3

Frequencies (harmonic, cm-1): 17, 20, 30, 69, 89, 114, 140, 170, 235, 271, 282, 349, 357, 398, 416, 423, 475, 499, 519, 550, 606, 615, 650, 664, 665, 711, 734, 807, 830, 833, 841, 858, 890, 945, 956, 975, 991, 1026, 1034, 1060, 1090, 1129, 1146, 1200, 1225, 1259, 1301, 1309, 1324, 1344, 1360, 1406, 1471, 1476, 1484, 1559, 1633, 1657, 1672, 1675, 1772, 3060, 3068, 3130, 3168, 3169, 3184, 3186, 3570, 3673, 3791, 3856
Zero-point energy: 529 kJ/mol
Entropy at 298.15 K (vibrations below 60 cm^-1 counted as 60): 508.1 J/(mol K)
Rotational constants (GHz): 0.764, 0.384, 0.296

### COc1cc(O)no1, C4H5NO3

Frequencies (harmonic, cm-1): 109, 176, 210, 238, 396, 402, 441, 519, 627, 669, 706, 745, 756, 950, 1001, 1036, 1099, 1178, 1189, 1232, 1260, 1365, 1473, 1505, 1514, 1560, 1596, 1675, 3042, 3118, 3182, 3304, 3798
Zero-point energy: 252 kJ/mol
Entropy at 298.15 K (vibrations below 60 cm^-1 counted as 60): 347.9 J/(mol K)
Rotational constants (GHz): 5.635, 1.425, 1.145

### O=C(CO)NO, C2H5NO3

Frequencies (harmonic, cm-1): 112, 214, 220, 282, 338, 458, 491, 554, 612, 672, 973, 983, 1098, 1101, 1207, 1271, 1377, 1395, 1450, 1490, 1571, 1737, 3067, 3127, 3585, 3635, 3853
Zero-point energy: 221 kJ/mol
Entropy at 298.15 K (vibrations below 60 cm^-1 counted as 60): 331.7 J/(mol K)
Rotational constants (GHz): 6.538, 2.688, 1.944